Bond strengths (computed, gas phase, 298.15 K, from a machine-learned potential, ±0.4 kcal/mol)

**C=CC(=O)CC#CC**

| bond | radicals formed | bond dissociation enthalpy (kcal/mol) |
| --- | --- | --- |
| C-C | C=C[C]=O + [CH2]C#CC | 70.9 |
| C-H | C=CC(=O)[CH]C#CC + hydrogen atom ([H]) | 83.6 |
| C-H | [CH2]C#CCC(=O)C=C + hydrogen atom ([H]) | 91.1 |
| C-C | vinyl radical ([CH]=C) + CC#CC[C]=O | 95.8 |
| C-H | C=[C]C(=O)CC#CC + hydrogen atom ([H]) | 107.9 |
| C-H | [CH]=CC(=O)CC#CC + hydrogen atom ([H]) | 110.8 |
| C-C | [CH2]C(=O)C=C + [C]#CC | 117.6 |
| C-C | [C]#CCC(=O)C=C + methyl radical ([CH3]) | 126.2 |

**C=CC(=C)C#CC**

| bond | radicals formed | bond dissociation enthalpy (kcal/mol) |
| --- | --- | --- |
| C-H | [CH2]C#CC(=C)C=C + hydrogen atom ([H]) | 88.4 |
| C-H | C=[C]C(=C)C#CC + hydrogen atom ([H]) | 104.3 |
| C-C | vinyl radical ([CH]=C) + C=[C]C#CC | 105.3 |
| C-H | [CH]=CC(=C)C#CC + hydrogen atom ([H]) | 112.5 |
| C-H | [CH]=C(C#CC)C=C + hydrogen atom ([H]) | 113.4 |
| C-C | [C]#CC(=C)C=C + methyl radical ([CH3]) | 123.9 |
| C-C | C=[C]C=C + [C]#CC | 128.0 |

**C#CCC1CC1CC**

| bond | radicals formed | bond dissociation enthalpy (kcal/mol) |
| --- | --- | --- |
| C-H | C#C[CH]C1CC1CC + hydrogen atom ([H]) | 86.1 |
| C-C | C#CCC1CC1[CH2] + methyl radical ([CH3]) | 86.8 |
| C-C | C#C[CH2] + CCC1[CH]C1 | 87.7 |
| C-H | C#CCC1CC1[CH]C + hydrogen atom ([H]) | 97.2 |
| C-C | C#CCC1[CH]C1 + ethyl radical ([CH2]C) | 98.2 |
| C-H | C#CCC1CC1C[CH2] + hydrogen atom ([H]) | 101.4 |
| C-H | C#CCC1C[C]1CC + hydrogen atom ([H]) | 106.4 |
| C-H | C#CC[C]1CC1CC + hydrogen atom ([H]) | 107.2 |
| C-H | C#CCC1[CH]C1CC + hydrogen atom ([H]) | 108.9 |
| C-C | [C]#C + [CH2]C1CC1CC | 122.0 |
| C-H | [C]#CCC1CC1CC + hydrogen atom ([H]) | 133.1 |

**CS(N)(=O)=O**

| bond | radicals formed | bond dissociation enthalpy (kcal/mol) |
| --- | --- | --- |
| C-S | methyl radical ([CH3]) + N[S](=O)=O | 75.5 |
| N-S | C[S](=O)=O + amino radical ([NH2]) | 78.4 |
| C-H | [CH2]S(N)(=O)=O + hydrogen atom ([H]) | 104.5 |
| N-H | CS([NH])(=O)=O + hydrogen atom ([H]) | 105.9 |

**CC(C)CCC(C)F**

| bond | radicals formed | bond dissociation enthalpy (kcal/mol) |
| --- | --- | --- |
| C-C | isopropyl radical (C[CH]C) + [CH2]CC(C)F | 87.3 |
| C-C | methyl radical ([CH3]) + C[CH]CCC(C)F | 87.9 |
| C-C | [CH2]C(C)C + [CH2]C(C)F | 90.2 |
| C-C | [CH2]CC(C)C + C[CH]F | 91.0 |
| C-C | CC(C)CC[CH]F + methyl radical ([CH3]) | 92.5 |
| C-H | C[C](C)CCC(C)F + hydrogen atom ([H]) | 96.8 |
| C-H | C[C](F)CCC(C)C + hydrogen atom ([H]) | 98.0 |
| C-H | CC(C)[CH]CC(C)F + hydrogen atom ([H]) | 99.2 |
| C-H | CC(F)[CH]CC(C)C + hydrogen atom ([H]) | 99.7 |
| C-H | [CH2]C(C)CCC(C)F + hydrogen atom ([H]) | 101.8 |
| C-H | [CH2]C(F)CCC(C)C + hydrogen atom ([H]) | 103.3 |
| C-F | C[CH]CCC(C)C + fluorine atom ([F]) | 115.3 |

**OCc1cocc1CO**

| bond | radicals formed | bond dissociation enthalpy (kcal/mol) |
| --- | --- | --- |
| C-H | O[CH]c1cocc1CO + hydrogen atom ([H]) | 84.3 |
| C-O | hydroxyl radical ([OH]) + [CH2]c1cocc1CO | 84.6 |
| O-H | [O]Cc1cocc1CO + hydrogen atom ([H]) | 106.9 |
| C-C | [CH2]O + OCc1[c]coc1 | 109.4 |
| C-H | OCc1[c]occ1CO + hydrogen atom ([H]) | 120.1 |

**Clc1cscn1**

| bond | radicals formed | bond dissociation enthalpy (kcal/mol) |
| --- | --- | --- |
| C-Cl | chlorine atom ([Cl]) + [c]1cscn1 | 96.8 |
| C-H | Clc1cs[c]n1 + hydrogen atom ([H]) | 112.4 |
| C-H | Clc1[c]scn1 + hydrogen atom ([H]) | 120.3 |

**C=CCCS**

| bond | radicals formed | bond dissociation enthalpy (kcal/mol) |
| --- | --- | --- |
| C-C | allyl radical ([CH2]C=C) + [CH2]S | 69.2 |
| C-S | [CH2]CC=C + sulfanyl radical ([SH]) | 75.4 |
| C-H | C=C[CH]CS + hydrogen atom ([H]) | 85.3 |
| S-H | C=CCC[S] + hydrogen atom ([H]) | 87.6 |
| C-H | C=CC[CH]S + hydrogen atom ([H]) | 93.6 |
| C-C | vinyl radical ([CH]=C) + [CH2]CS | 99.9 |
| C-H | C=[C]CCS + hydrogen atom ([H]) | 107.9 |
| C-H | [CH]=CCCS + hydrogen atom ([H]) | 111.6 |